## Computed reaction energies (isolated molecules, 298.15 K, ±0.8 kcal/mol)

reaction	heat of reaction (kcal/mol)	ΔG (kcal/mol)
N#Cc1ccc(Cc2ccccc2)nn1 + O ⇌ NC(=O)c1ccc(Cc2ccccc2)nn1	-26.0	-14.5
N#Cc1ccc(Cc2ccccc2)nn1 + ClCl ⇌ N#Cc1ccc(C(Cl)c2ccccc2)nn1 + Cl	-26.8	-26.0
COC(=O)c1nc(-c2ccccc2)c[nH]1 + ClCl ⇌ COC(=O)c1nc(-c2ccccc2)c(Cl)[nH]1 + Cl	-25.2	-24.6
COC(=O)c1nc(-c2ccccc2)c[nH]1 + O ⇌ CO + O=C(O)c1nc(-c2ccccc2)c[nH]1	3.3	2.3
C=CC(OC(=O)CC(F)(F)F)c1ccc(Cl)cc1 + O ⇌ CC(O)C(OC(=O)CC(F)(F)F)c1ccc(Cl)cc1	-14.3	-3.0
C=CC(OC(=O)CC(F)(F)F)c1ccc(Cl)cc1 + Cl ⇌ CC(Cl)C(OC(=O)CC(F)(F)F)c1ccc(Cl)cc1	-17.9	-7.0
CCC(C#N)C(=O)NCOC(C)=O + ClCl ⇌ CCC(C#N)C(=O)NC(Cl)OC(C)=O + Cl	-25.9	-25.6
CCC(C#N)C(=O)NCOC(C)=O + C ⇌ CC + CCC(C#N)C(=O)NCOC=O	10.8	10.3
O=[N+]([O-])COc1cccc(Cl)c1 + ClCl ⇌ O=[N+]([O-])COc1cccc(Cl)c1Cl + Cl	-25.2	-24.6
O=[N+]([O-])COc1cccc(Cl)c1 + O[N+](=O)[O-] ⇌ O=[N+]([O-])COc1ccc([N+](=O)[O-])c(Cl)c1 + O	-22.5	-21.2
C=CCC(=CC(=O)O)C1CC1 + C ⇌ C=CCC + O=C(O)C=CC1CC1	4.8	2.6
C=CCC(=CC(=O)O)C1CC1 + CN ⇌ C=CCC(=CC(=O)NC)C1CC1 + O	-6.1	-5.7
C=CC(CC#N)OC=CC(=C)C + Cl ⇌ C=CC(CC#N)OC(Cl)CC(=C)C	-12.2	-1.6
C=CC(CC#N)OC=CC(=C)C + C=CC=C ⇌ C=CC(CC#N)OC1CC=CCC1C(=C)C	-35.5	-20.8
C=NOC(=O)Cc1ccncc1 + ClCl ⇌ C=NOC(=O)Cc1ccncc1Cl + Cl	-29.2	-28.5
C=NOC(=O)Cc1ccncc1 + C ⇌ C=NOC=O + CCc1ccncc1	6.2	3.6